Bonds broken and formed, calculated (isolated molecules, 298.15 K, bond dissociation enthalpies in kcal/mol, from a machine-learned potential, ±0.6 kcal/mol)

CC(C)(C)C(N)C(=O)OCC(N)=O + CCl (chloromethane) → CCOC(=O)C(N)C(C)(C)C + NC(=O)Cl: ΔH -5.2 kcal/mol
  broken: C-C in CC(C)(C)C(N)C(=O)OCC(N)=O 85.8, C-Cl in CCl (chloromethane) 83.6
  formed: C-C in CCOC(=O)C(N)C(C)(C)C 90.2, C-Cl in NC(=O)Cl 84.4